## Calculated bond strengths (gas phase, 298.15 K, some bonds left out, ±0.02 eV)

### CN(C)C1CCCC1Cc1ccccc1

bond: radicals formed | bond dissociation enthalpy (eV)
C-H: CN(C)C1CCCC1Cc1cc[c]cc1 + [H] | 4.893
C-H: CN(C)C1CCCC1Cc1c[c]ccc1 + [H] | 4.872
C-H: CN(C)C1CCCC1Cc1[c]cccc1 + [H] | 4.869
C-C: [CH2]C1CCCC1N(C)C + [c]1ccccc1 | 4.476
C-H: CN(C)C1[CH]CCC1Cc1ccccc1 + [H] | 4.245
C-H: CN(C)C1CC[CH]C1Cc1ccccc1 + [H] | 4.214
C-H: CN(C)C1C[CH]CC1Cc1ccccc1 + [H] | 4.173
C-H: CN(C)C1CCC[C]1Cc1ccccc1 + [H] | 4.083
C-H: [CH2]N(C)C1CCCC1Cc1ccccc1 + [H] | 4.068
C-H: CN(C)[C]1CCCC1Cc1ccccc1 + [H] | 3.911
C-H: CN(C)C1CCCC1[CH]c1ccccc1 + [H] | 3.805
C-N: [CH3] + C[N]C1CCCC1Cc1ccccc1 | 3.340
C-N: C[N]C + [CH]1CCCC1Cc1ccccc1 | 3.339
C-C: CN(C)C1[CH]CCC1 + [CH2]c1ccccc1 | 3.268

### OC1CCC1O

C-H: OC1[CH]CC1O + [H] | 4.385
C-O: [OH] + OC1[CH]CC1 | 4.249
C-H: O[C]1CCC1O + [H] | 4.164

### CC(=O)c1cccc(Br)n1

C-H: CC(=O)c1[c]ccc(Br)n1 + [H] | 5.026
C-H: CC(=O)c1cc[c]c(Br)n1 + [H] | 4.973
C-H: CC(=O)c1c[c]cc(Br)n1 + [H] | 4.877
C-H: [CH2]C(=O)c1cccc(Br)n1 + [H] | 4.145
C-C: C[C]=O + Brc1ccc[c]n1 | 4.109
C-C: [CH3] + O=[C]c1cccc(Br)n1 | 3.874
C-Br: CC(=O)c1ccc[c]n1 + [Br] | 3.368